**Electron affinities of radicals (computed, gas phase, 298.15 K, from a machine-learned potential, ±2 kJ/mol)**

radical: anion; electron affinity (kJ/mol)
- [CH2]C(=O)OC1CCN(CC)CC1: [CH2-]C(=O)OC1CCN(CC)CC1; 175.6